**Calculated conformers (gas phase, atoms numbered as in the SMILES, hydrogens last, ±0.4 kJ/mol)**

CO[C@]1(B(O)O)C[C@H](NN)CS[C@@]1(C(=O)CF)P(C)C:

conformer,shape,energy above the lowest (kJ/mol)
1,C1-O2-C3-B4 63°; O2-C3-B4-O5 -131°; C3-B4-O5-H24 177°; C3-B4-O6-H25 2°; C7-C8-N9-N10 170°; O2 on C3 equatorial; B4 on C3 axial; N9 on C8 equatorial; C14 on C13 axial; P18 on C13 equatorial,0.0
2,C1-O2-C3-B4 50°; O2-C3-B4-O5 56°; C3-B4-O5-H24 5°; C3-B4-O6-H25 179°; C7-C8-N9-N10 171°; hydrogen bond O5-H···O15 1.74 Å,8.2
3,C1-O2-C3-B4 -34°; O2-C3-B4-O5 155°; C3-B4-O5-H24 3°; C3-B4-O6-H25 -172°; C7-C8-N9-N10 64°; O2 on C3 equatorial; B4 on C3 axial; N9 on C8 equatorial; C14 on C13 axial; P18 on C13 equatorial,15.9
4,C1-O2-C3-B4 125°; O2-C3-B4-O5 -177°; C3-B4-O5-H24 175°; C3-B4-O6-H25 2°; C7-C8-N9-N10 -67°; O2 on C3 equatorial; B4 on C3 axial; N9 on C8 equatorial; C14 on C13 axial; P18 on C13 equatorial; hydrogen bond O6-H···O2 1.97 Å,20.1

CO[C@]1(B(O)O)C[C@@H](NN)CS[C@@]1(C(=O)CF)P(C)C:

conformer,shape,energy above the lowest (kJ/mol)
1,C1-O2-C3-B4 56°; O2-C3-B4-O5 44°; C3-B4-O5-H24 20°; C3-B4-O6-H25 -2°; C7-C8-N9-N10 -168°; O2 on C3 axial; B4 on C3 equatorial; N9 on C8 equatorial; C14 on C13 equatorial; P18 on C13 axial; hydrogen bond O5-H···O15 1.79 Å,0.0
2,C1-O2-C3-B4 60°; O2-C3-B4-O5 -122°; C3-B4-O5-H24 177°; C3-B4-O6-H25 13°; C7-C8-N9-N10 -62°,2.3
3,C1-O2-C3-B4 77°; O2-C3-B4-O5 -3°; C3-B4-O5-H24 179°; C3-B4-O6-H25 180°; C7-C8-N9-N10 -176°; O2 on C3 equatorial; B4 on C3 axial; N9 on C8 axial; C14 on C13 axial; P18 on C13 equatorial; hydrogen bond N9-H···O6 2.02 Å,37.4
4,C1-O2-C3-B4 64°; O2-C3-B4-O5 19°; C3-B4-O5-H24 177°; C3-B4-O6-H25 -176°; C7-C8-N9-N10 -171°,41.8
5,C1-O2-C3-B4 -177°; O2-C3-B4-O5 -154°; C3-B4-O5-H24 180°; C3-B4-O6-H25 -174°; C7-C8-N9-N10 56°; O2 on C3 axial; B4 on C3 equatorial; N9 on C8 equatorial; C14 on C13 equatorial; P18 on C13 axial,57.3

O=C/C=C/C=C/CF:

conformer,shape,energy above the lowest (kJ/mol)
1,O1-C2-C3-C4 180°; C3-C4-C5-C6 -180°; C5-C6-C7-F8 0°,0.0
2,O1-C2-C3-C4 0°; C3-C4-C5-C6 180°; C5-C6-C7-F8 1°,6.8
3,O1-C2-C3-C4 179°; C3-C4-C5-C6 26°; C5-C6-C7-F8 1°,11.8
4,O1-C2-C3-C4 0°; C3-C4-C5-C6 -30°; C5-C6-C7-F8 -3°,20.7